Electron affinities of radicals, computed (isolated molecules, 298.15 K, machine-learned potential, ±0.5 kcal/mol)

radical	anion	electron affinity (kcal/mol)
[S]N1CCOC(Br)C1	[S-]N1CCOC(Br)C1	38.6
[O]B(O)C1C=C1C1CC1	[O-]B(O)C1C=C1C1CC1	67.3
[O]C1CCNC(F)C1	[O-]C1CCNC(F)C1	50.2